## Calculated bond dissociation enthalpies (gas phase, 298.15 K, some bonds left out, ±1.8 kJ/mol)

### CS(=O)(=O)OC(=O)CC(=O)O

| bond | radicals formed | bond dissociation enthalpy (kJ/mol) |
| --- | --- | --- |
| O-S | C[S](=O)=O + [O]C(=O)CC(=O)O | 320.0 |
| C-S | [CH3] + O=C(O)CC(=O)O[S](=O)=O | 336.1 |
| C-C | [CH2]C(=O)OS(C)(=O)=O + O=[C]O | 359.0 |
| C-C | CS(=O)(=O)O[C]=O + [CH2]C(=O)O | 367.6 |
| C-O | CS([O])(=O)=O + O=[C]CC(=O)O | 387.0 |
| C-H | CS(=O)(=O)OC(=O)[CH]C(=O)O + [H] | 399.4 |
| C-H | [CH2]S(=O)(=O)OC(=O)CC(=O)O + [H] | 440.6 |
| C-O | CS(=O)(=O)OC(=O)C[C]=O + [OH] | 459.6 |
| O-H | CS(=O)(=O)OC(=O)CC([O])=O + [H] | 468.4 |

### O=C(O)NF

| bond | radicals formed | bond dissociation enthalpy (kJ/mol) |
| --- | --- | --- |
| F-N | [NH]C(=O)O + [F] | 292.5 |
| C-N | O=[C]O + [NH]F | 339.6 |
| N-H | O=C(O)[N]F + [H] | 393.8 |
| O-H | [O]C(=O)NF + [H] | 468.2 |

### CCC=CC=C=O

| bond | radicals formed | bond dissociation enthalpy (kJ/mol) |
| --- | --- | --- |
| C-C | [CH3] + [CH2]C=CC=C=O | 297.5 |
| C-H | C[CH]C=CC=C=O + [H] | 340.1 |
| C-H | CCC=C[C]=C=O + [H] | 395.2 |
| C-C | [CH2]C + [CH]=CC=C=O | 423.4 |
| C-H | [CH2]CC=CC=C=O + [H] | 427.2 |
| C-H | CCC=[C]C=C=O + [H] | 443.2 |
| C-C | [CH]=CCC + [CH]=C=O | 449.2 |
| C-H | CC[C]=CC=C=O + [H] | 457.0 |